## Bond strengths (calculated, gas phase, 298.15 K, some bonds left out, ±2 kJ/mol)

### N#CCCC(=O)OP(=O)(O)O

bond: radicals formed; bond dissociation enthalpy (kJ/mol)
O-P: N#CCCC(=O)O[P](=O)O + hydroxyl radical, [OH]; 519.7
C-C: [C]#N + [CH2]CC(=O)OP(=O)(O)O; 499.0
O-H: N#CCCC(=O)OP([O])(=O)O + hydrogen atom, [H]; 490.5
O-P: N#CCCC([O])=O + O=[P](O)O; 465.9
C-O: N#CCC[C]=O + [O]P(=O)(O)O; 423.7
C-H: N#CC[CH]C(=O)OP(=O)(O)O + hydrogen atom, [H]; 400.9
C-C: [CH2]CC#N + O=[C]OP(=O)(O)O; 400.7
C-H: N#C[CH]CC(=O)OP(=O)(O)O + hydrogen atom, [H]; 392.7
C-C: [CH2]C#N + [CH2]C(=O)OP(=O)(O)O; 326.0

### C=CCCCCCC(=O)O

C-H: [CH]=CCCCCCC(=O)O + hydrogen atom, [H]; 465.5
C-O: C=CCCCCC[C]=O + hydroxyl radical, [OH]; 458.0
O-H: C=CCCCCCC([O])=O + hydrogen atom, [H]; 457.9
C-H: C=[C]CCCCCC(=O)O + hydrogen atom, [H]; 450.0
C-C: vinyl radical, [CH]=C + [CH2]CCCCC(=O)O; 419.6
C-H: C=CCCC[CH]CC(=O)O + hydrogen atom, [H]; 415.6
C-H: C=CC[CH]CCCC(=O)O + hydrogen atom, [H]; 415.5
C-H: C=CCC[CH]CCC(=O)O + hydrogen atom, [H]; 414.4
C-H: C=CCCCC[CH]C(=O)O + hydrogen atom, [H]; 393.3
C-C: [CH2]CCCCC=C + O=[C]O; 390.3
C-C: [CH2]CCC=C + [CH2]CC(=O)O; 374.1
C-C: [CH2]CC=C + [CH2]CCC(=O)O; 374.1
C-C: [CH2]CCCC=C + [CH2]C(=O)O; 360.4
C-H: C=C[CH]CCCCC(=O)O + hydrogen atom, [H]; 358.6
C-C: allyl radical, [CH2]C=C + [CH2]CCCC(=O)O; 311.9

### CC(C)c1cscc1C(C)(C)C

C-H: CC(C)c1[c]scc1C(C)(C)C + hydrogen atom, [H]; 488.0
C-H: CC(C)c1cs[c]c1C(C)(C)C + hydrogen atom, [H]; 486.7
C-H: [CH2]C(C)c1cscc1C(C)(C)C + hydrogen atom, [H]; 425.0
C-H: [CH2]C(C)(C)c1cscc1C(C)C + hydrogen atom, [H]; 420.9
C-C: isopropyl radical, C[CH]C + CC(C)(C)c1[c]csc1; 415.5
C-C: CC(C)c1[c]csc1 + tert-butyl radical, C[C](C)C; 411.5
C-H: C[C](C)c1cscc1C(C)(C)C + hydrogen atom, [H]; 393.4
C-C: C[C](C)c1cscc1C(C)C + methyl radical, [CH3]; 325.5
C-C: methyl radical, [CH3] + C[CH]c1cscc1C(C)(C)C; 317.1

### O=C(OC1CCC(OC(F)(F)F)CN1)c1nncs1

C-F: O=C(OC1CCC(O[C](F)F)CN1)c1nncs1 + fluorine atom, [F]; 536.0
C-H: O=C(OC1CCC(OC(F)(F)F)CN1)c1nn[c]s1 + hydrogen atom, [H]; 476.3
C-O: [O]C1CCC(OC(=O)c2nncs2)NC1 + F[C](F)F; 436.1
C-C: O=[C]OC1CCC(OC(F)(F)F)CN1 + [c]1nncs1; 433.7
C-H: O=C(OC1[CH]CC(OC(F)(F)F)CN1)c1nncs1 + hydrogen atom, [H]; 416.4
C-H: O=C(OC1C[CH]C(OC(F)(F)F)CN1)c1nncs1 + hydrogen atom, [H]; 414.9
C-H: O=C(OC1CC[C](OC(F)(F)F)CN1)c1nncs1 + hydrogen atom, [H]; 414.8
C-O: O=[C]c1nncs1 + [O]C1CCC(OC(F)(F)F)CN1; 413.2
C-O: O=C(OC1CC[CH]CN1)c1nncs1 + [O]C(F)(F)F; 406.2
N-H: O=C(OC1CCC(OC(F)(F)F)C[N]1)c1nncs1 + hydrogen atom, [H]; 405.8
C-H: O=C(O[C]1CCC(OC(F)(F)F)CN1)c1nncs1 + hydrogen atom, [H]; 392.8
C-O: [O]C(=O)c1nncs1 + FC(F)(F)OC1CC[CH]NC1; 368.4

### CCC([SiH3])Br

C-H: [CH2]CC([SiH3])Br + hydrogen atom, [H]; 427.0
C-H: C[CH]C([SiH3])Br + hydrogen atom, [H]; 395.9
C-H: CC[C]([SiH3])Br + hydrogen atom, [H]; 391.6
Si-H: CCC([SiH2])Br + hydrogen atom, [H]; 389.2
C-C: methyl radical, [CH3] + [CH2]C([SiH3])Br; 363.5
C-C: ethyl radical, [CH2]C + [SiH3][CH]Br; 354.0
C-Si: CC[CH]Br + [SiH3]; 348.3
C-Br: CC[CH][SiH3] + bromine atom, [Br]; 285.1

### O=C(O)CN(CCO)C(=O)O

O-H: [O]C(=O)CN(CCO)C(=O)O + hydrogen atom, [H]; 467.1
C-O: O=[C]CN(CCO)C(=O)O + hydroxyl radical, [OH]; 464.2
O-H: [O]C(=O)N(CCO)CC(=O)O + hydrogen atom, [H]; 458.6
C-O: O=[C]N(CCO)CC(=O)O + hydroxyl radical, [OH]; 455.8
O-H: [O]CCN(CC(=O)O)C(=O)O + hydrogen atom, [H]; 450.1
C-N: O=C(O)C[N]CCO + O=[C]O; 416.8
C-O: [CH2]CN(CC(=O)O)C(=O)O + hydroxyl radical, [OH]; 408.0
C-N: O=C(O)C[N]C(=O)O + [CH2]CO; 404.0
C-H: O=C(O)CN([CH]CO)C(=O)O + hydrogen atom, [H]; 401.8
C-H: O=C(O)CN(C[CH]O)C(=O)O + hydrogen atom, [H]; 399.7
C-H: O=C(O)[CH]N(CCO)C(=O)O + hydrogen atom, [H]; 396.8
C-N: [CH2]C(=O)O + O=C(O)[N]CCO; 368.9
C-C: O=[C]O + [CH2]N(CCO)C(=O)O; 362.5
C-C: [CH2]N(CC(=O)O)C(=O)O + [CH2]O; 353.0

### Cc1cc(Br)no1

C-H: Cc1[c]c(Br)no1 + hydrogen atom, [H]; 512.3
C-C: methyl radical, [CH3] + Brc1c[c]on1; 473.0
C-H: [CH2]c1cc(Br)no1 + hydrogen atom, [H]; 378.5
C-Br: Cc1c[c]no1 + bromine atom, [Br]; 347.6

### C=CCC1CC1CF

C-H: [CH]=CCC1CC1CF + hydrogen atom, [H]; 465.9
C-F: [CH2]C1CC1CC=C + fluorine atom, [F]; 461.4
C-H: C=CCC1[CH]C1CF + hydrogen atom, [H]; 456.3
C-H: C=CCC1C[C]1CF + hydrogen atom, [H]; 451.8
C-H: C=[C]CC1CC1CF + hydrogen atom, [H]; 450.6
C-H: C=CC[C]1CC1CF + hydrogen atom, [H]; 447.7
C-C: C=CCC1[CH]C1 + [CH2]F; 425.1
C-C: vinyl radical, [CH]=C + [CH2]C1CC1CF; 410.6
C-H: C=CCC1CC1[CH]F + hydrogen atom, [H]; 409.6
C-C: allyl radical, [CH2]C=C + FCC1[CH]C1; 354.5
C-H: C=C[CH]C1CC1CF + hydrogen atom, [H]; 352.3